# Conformers, calculated (gas phase, atoms numbered as in the SMILES, hydrogens last, ±0.4 kJ/mol)

## O=[N+]([O-])c1ccc(/C=C/CCO)cc1

conformer	shape	energy above the lowest (kJ/mol)
1	O1-N2-C4-C5 180°; C6-C7-C8-C9 -164°; C8-C9-C10-C11 -107°; C9-C10-C11-O12 64°; C10-C11-O12-H23 -53°	0.00
2	O1-N2-C4-C5 0°; C6-C7-C8-C9 -171°; C8-C9-C10-C11 121°; C9-C10-C11-O12 62°; C10-C11-O12-H23 -179°	2.17
3	O1-N2-C4-C5 180°; C6-C7-C8-C9 -165°; C8-C9-C10-C11 -116°; C9-C10-C11-O12 -176°; C10-C11-O12-H23 -178°	4.45
4	O1-N2-C4-C5 0°; C6-C7-C8-C9 174°; C8-C9-C10-C11 -116°; C9-C10-C11-O12 -175°; C10-C11-O12-H23 -177°	4.48
5	O1-N2-C4-C5 -1°; C6-C7-C8-C9 -163°; C8-C9-C10-C11 -112°; C9-C10-C11-O12 -61°; C10-C11-O12-H23 78°	5.41

## O=[N+]([O-])c1ccc(/C=C\CCO)cc1

conformer	shape	energy above the lowest (kJ/mol)
1	O1-N2-C4-C5 -178°; C6-C7-C8-C9 41°; C8-C9-C10-C11 -111°; C9-C10-C11-O12 62°; C10-C11-O12-H23 -63°	0.00
2	O1-N2-C4-C5 -180°; C6-C7-C8-C9 43°; C8-C9-C10-C11 120°; C9-C10-C11-O12 -66°; C10-C11-O12-H23 53°	5.10
3	O1-N2-C4-C5 178°; C6-C7-C8-C9 38°; C8-C9-C10-C11 139°; C9-C10-C11-O12 64°; C10-C11-O12-H23 -177°	5.19
4	O1-N2-C4-C5 179°; C6-C7-C8-C9 39°; C8-C9-C10-C11 -108°; C9-C10-C11-O12 -178°; C10-C11-O12-H23 177°	6.87
5	O1-N2-C4-C5 -178°; C6-C7-C8-C9 -40°; C8-C9-C10-C11 -134°; C9-C10-C11-O12 -176°; C10-C11-O12-H23 -67°	7.94

## CC(=O)C[C@H]1C(=O)N[C@@H]1CO

conformer	shape	energy above the lowest (kJ/mol)
1	C1-C2-C4-C5 -176°; C2-C4-C5-C6 -180°; N8-C9-C10-O11 -180°; C9-C10-O11-H22 49°; hydrogen bond O11-H···O3 1.96 Å	0.00
2	C1-C2-C4-C5 -168°; C2-C4-C5-C6 -169°; N8-C9-C10-O11 -52°; C9-C10-O11-H22 54°	8.03
3	C1-C2-C4-C5 -176°; C2-C4-C5-C6 -172°; N8-C9-C10-O11 67°; C9-C10-O11-H22 178°	8.15

## CO[C@](O)(CCC#N)c1ccc(C)cc1

conformer	shape	energy above the lowest (kJ/mol)
1	C1-O2-C3-O4 -57°; O2-C3-O4-H19 -63°; O2-C3-C5-C6 45°; C3-C5-C6-C7 59°; O2-C3-C9-C10 -140°	0.00
2	C1-O2-C3-O4 -59°; O2-C3-O4-H19 -68°; O2-C3-C5-C6 174°; C3-C5-C6-C7 -77°; O2-C3-C9-C10 -138°	2.61
3	C1-O2-C3-O4 59°; O2-C3-O4-H19 70°; O2-C3-C5-C6 -56°; C3-C5-C6-C7 179°; O2-C3-C9-C10 15°	3.76
4	C1-O2-C3-O4 -57°; O2-C3-O4-H19 81°; O2-C3-C5-C6 180°; C3-C5-C6-C7 -179°; O2-C3-C9-C10 -146°	7.21
5	C1-O2-C3-O4 -57°; O2-C3-O4-H19 81°; O2-C3-C5-C6 180°; C3-C5-C6-C7 -179°; O2-C3-C9-C10 36°	7.23

## Clc1ccc([C@H]2C[C@H]2/C=C/Br)cc1

conformer	shape	energy above the lowest (kJ/mol)
1	C4-C5-C6-C7 -138°; C7-C8-C9-C10 -148°	0.00
2	C4-C5-C6-C7 -151°; C7-C8-C9-C10 -22°	5.02

## Clc1ccc([C@H]2C[C@@H]2/C=C/Br)cc1

conformer	shape	energy above the lowest (kJ/mol)
1	C4-C5-C6-C7 54°; C7-C8-C9-C10 22°	0.00
2	C4-C5-C6-C7 -133°; C7-C8-C9-C10 -97°	0.02